Reaction enthalpies from bond strengths, computed (isolated molecules, 298.15 K, bond dissociation enthalpies in kcal/mol, ±0.7 kcal/mol)

Cc1ccc(C=NC(=O)CS(C)(=O)=O)cc1 + chloromethane (CCl) -> CC(=O)N=Cc1ccc(C)cc1 + CS(=O)(=O)CCl: ΔH 2.7 kcal/mol
  broken: C-C in Cc1ccc(C=NC(=O)CS(C)(=O)=O)cc1 68.6, C-Cl in chloromethane (CCl) 83.6
  formed: C-C in CC(=O)N=Cc1ccc(C)cc1 67.1, C-Cl in CS(=O)(=O)CCl 82.4